Reaction enthalpies from bond strengths (computed, gas phase, 298.15 K, bond dissociation enthalpies in kcal/mol, machine-learned potential, ±0.6 kcal/mol)

C=CC(CC)OCC=CC(=O)OC + ClCl → CCl + C=CC(CCl)OCC=CC(=O)OC: ΔH -18.4 kcal/mol
  broken: C-C in C=CC(CC)OCC=CC(=O)OC 91.7, Cl-Cl in ClCl 57.8
  formed: C-Cl in CCl 83.6, C-Cl in C=CC(CCl)OCC=CC(=O)OC 84.3

C=CC(CCl)OCC=CCC#N + N → N#CCC=CCN + C=CC(O)CCl: ΔH 0.2 kcal/mol
  broken: C-O in C=CC(CCl)OCC=CCC#N 73.7, N-H in N 107.2
  formed: C-N in N#CCC=CCN 71.6, O-H in C=CC(O)CCl 109.1